Isomers (computed, isolated molecules, 298.15 K):

**C4H8BNO3S (±0.5 kcal/mol)**

{"isomer": "C[S@@](=O)/N=C/C=C/B(O)O", "delta_h_relative_to_the_lowest_isomer_listed_kcal_per_mol": 28.3}
{"isomer": "CSC[C@@](O)(C#N)B(O)O", "delta_h_relative_to_the_lowest_isomer_listed_kcal_per_mol": 5.4}
{"isomer": "CS[C@@](O)(C#N)CB(O)O", "delta_h_relative_to_the_lowest_isomer_listed_kcal_per_mol": 5.1}
{"isomer": "CS[C@@H]1C(=O)N[C@@H]1B(O)O", "delta_h_relative_to_the_lowest_isomer_listed_kcal_per_mol": 4.9}
{"isomer": "CS[C@@H]1NC(=O)[C@H]1B(O)O", "delta_h_relative_to_the_lowest_isomer_listed_kcal_per_mol": 0.0}

**C8H13NO3 (±0.2 kcal/mol)**

{"isomer": "NC[C@@H]1CCC(=O)[C@@H](C(=O)O)C1", "delta_h_relative_to_the_lowest_isomer_listed_kcal_per_mol": 0.5}
{"isomer": "NC[C@@H]1CCC(=O)[C@H](C(=O)O)C1", "delta_h_relative_to_the_lowest_isomer_listed_kcal_per_mol": 0.0}

**C7H12N2O3 (±0.2 kcal/mol)**

{"isomer": "NC[C@@H]1C[C@H]([N+](=O)[O-])CCC1=O", "delta_h_relative_to_the_lowest_isomer_listed_kcal_per_mol": 0.9}
{"isomer": "NC[C@@H]1C[C@@H]([N+](=O)[O-])CCC1=O", "delta_h_relative_to_the_lowest_isomer_listed_kcal_per_mol": 0.0}

**C7H7NO (±0.4 kcal/mol)**

{"isomer": "N#CCC=C=C[C@@H]1CO1", "delta_h_relative_to_the_lowest_isomer_listed_kcal_per_mol": 26.3}
{"isomer": "C#CCC=C=CC(N)=O", "delta_h_relative_to_the_lowest_isomer_listed_kcal_per_mol": 16.5}
{"isomer": "N#CCC=C=CCC=O", "delta_h_relative_to_the_lowest_isomer_listed_kcal_per_mol": 4.3}
{"isomer": "C#CCCC(=O)CC#N", "delta_h_relative_to_the_lowest_isomer_listed_kcal_per_mol": 0.5}
{"isomer": "CC#CC/C(O)=C/C#N", "delta_h_relative_to_the_lowest_isomer_listed_kcal_per_mol": 0.0}

**C4H6BrNO2 (±0.18 kcal/mol)**

{"isomer": "O=C(O)C[N@@]1C[C@H]1Br", "delta_h_relative_to_the_lowest_isomer_listed_kcal_per_mol": 0.1}
{"isomer": "O=C(O)C[N@@]1C[C@@H]1Br", "delta_h_relative_to_the_lowest_isomer_listed_kcal_per_mol": 0.0}

**C9H15NO4 (±0.6 kcal/mol)**

{"isomer": "CC(C)(C)/C=N/OC(=O)CCC(=O)O", "delta_h_relative_to_the_lowest_isomer_listed_kcal_per_mol": 13.2}
{"isomer": "CC(=O)CCC(=O)OC(=O)CN(C)C", "delta_h_relative_to_the_lowest_isomer_listed_kcal_per_mol": 0.0}